**Calculated heats of reaction (isolated molecules, 298.15 K, ±0.02 eV)**

reaction,ΔH (eV),Gibbs energy of reaction (eV)
NCNCN + chlorine (ClCl) -> NCNC(N)Cl + hydrogen chloride (Cl),-1.593,-1.581
Oc1cnc(O)nc1 + chlorine (ClCl) -> Oc1ncc(O)c(Cl)n1 + hydrogen chloride (Cl),-1.407,-1.374
Oc1cnc(O)nc1 + nitric acid (O[N+](=O)[O-]) -> O=[N+]([O-])c1nc(O)ncc1O + water (O),-1.311,-1.228
C#Cc1nc(F)n[nH]1 + hydrogen ([H][H]) -> C=Cc1nc(F)n[nH]1,-1.983,-1.598